# Vibrations, computed (gas phase, harmonic)

## C=C[C@H](SC)S/C=C\N, C6H11NS2

Vibrational wavenumbers, cm⁻¹: 34, 41, 76, 86, 143, 160, 183, 222, 265, 283, 347, 380, 406, 493, 603, 616, 637, 722, 738, 754, 796, 823, 933, 957, 962, 981, 988, 1010, 1084, 1152, 1159, 1184, 1253, 1308, 1317, 1352, 1378, 1456, 1471, 1494, 1619, 1681, 1683, 3042, 3063, 3132, 3147, 3148, 3165, 3179, 3212, 3242, 3537, 3678
Zero-point energy: 4.387 eV
Entropy at 298.15 K (vibrations below 60 cm^-1 counted as 60): 452.5 J/(mol K)
Rotational constants (GHz): 1.385, 0.897, 0.672

## C=C[C@H](SC)S/C=C\c1ccc(OC)cc1, C13H16OS2

Vibrational wavenumbers, cm⁻¹: 17, 25, 50, 60, 74, 89, 92, 136, 144, 157, 176, 209, 247, 270, 278, 293, 316, 346, 396, 417, 424, 470, 521, 541, 617, 629, 655, 698, 715, 736, 751, 752, 814, 823, 829, 846, 875, 939, 948, 955, 964, 976, 981, 991, 1013, 1029, 1082, 1133, 1153, 1182, 1183, 1196, 1202, 1214, 1236, 1252, 1290, 1317, 1341, 1351, 1356, 1390, 1446, 1457, 1472, 1480, 1492, 1506, 1518, 1550, 1617, 1643, 1660, 1682, 3022, 3047, 3060, 3090, 3139, 3145, 3146, 3151, 3158, 3167, 3168, 3176, 3194, 3205, 3220, 3241
Zero-point energy: 7.006 eV
Entropy at 298.15 K (vibrations below 60 cm^-1 counted as 60): 572.5 J/(mol K)
Rotational constants (GHz): 0.852, 0.171, 0.151

## C=C[C@H](SC)S/C=C\c1ccncc1, C11H13NS2

Vibrational wavenumbers, cm⁻¹: 14, 27, 56, 63, 87, 108, 143, 169, 184, 194, 247, 248, 315, 364, 387, 402, 490, 507, 550, 560, 657, 687, 703, 722, 746, 759, 770, 795, 837, 871, 875, 941, 953, 956, 978, 981, 1002, 1004, 1008, 1013, 1092, 1096, 1117, 1205, 1212, 1228, 1248, 1262, 1287, 1327, 1357, 1366, 1398, 1443, 1455, 1471, 1492, 1529, 1591, 1640, 1647, 1685, 3044, 3051, 3136, 3151, 3153, 3155, 3169, 3171, 3174, 3174, 3191, 3214, 3246
Zero-point energy: 5.799 eV
Entropy at 298.15 K (vibrations below 60 cm^-1 counted as 60): 518.3 J/(mol K)
Rotational constants (GHz): 1.278, 0.239, 0.224

## C=C[C@H](S/C=C/B(O)O)C(N)=O, C6H10BNO3S

Vibrational wavenumbers, cm⁻¹: 20, 32, 47, 58, 71, 95, 150, 187, 215, 242, 268, 296, 380, 398, 422, 453, 496, 504, 547, 552, 577, 637, 648, 746, 808, 813, 823, 852, 922, 952, 971, 989, 1010, 1011, 1030, 1104, 1144, 1213, 1230, 1278, 1318, 1323, 1367, 1377, 1426, 1459, 1611, 1625, 1688, 1771, 3105, 3124, 3152, 3152, 3166, 3248, 3584, 3719, 3866, 3896
Zero-point energy: 4.536 eV
Entropy at 298.15 K (vibrations below 60 cm^-1 counted as 60): 502.7 J/(mol K)
Rotational constants (GHz): 1.511, 0.365, 0.327

## C=C[C@H](S/C=C/B(O)O)[N+](=O)[O-], C5H8BNO4S

Vibrational wavenumbers, cm⁻¹: 19, 27, 46, 60, 74, 94, 156, 182, 225, 234, 275, 297, 388, 435, 482, 501, 504, 551, 603, 637, 698, 756, 806, 820, 837, 870, 910, 964, 981, 984, 1011, 1013, 1032, 1175, 1214, 1240, 1278, 1316, 1320, 1377, 1384, 1428, 1463, 1616, 1625, 1692, 3129, 3132, 3154, 3167, 3199, 3251, 3865, 3898
Zero-point energy: 3.868 eV
Entropy at 298.15 K (vibrations below 60 cm^-1 counted as 60): 494.0 J/(mol K)
Rotational constants (GHz): 1.577, 0.360, 0.335